Enthalpies of isomers, computed (gas phase, 298.15 K, machine-learned potential, ±0.2 kcal/mol):

C4H10N2:

| isomer | enthalpy above the lowest of these (kcal/mol) |
| --- | --- |
| C/N=C/N(C)C | 0.0 |
| C/N=C\N(C)C | 8.1 |

C9H11NO2:

| isomer | enthalpy above the lowest of these (kcal/mol) |
| --- | --- |
| CC#C[C@@H]1CCC=C[C@H]1[N+](=O)[O-] | 0.0 |
| CC#C[C@@H]1CCC=C[C@@H]1[N+](=O)[O-] | 0.6 |

C12H11NO2:

| isomer | enthalpy above the lowest of these (kcal/mol) |
| --- | --- |
| C#CC/C=C/Cc1ccc([N+](=O)[O-])cc1 | 0.0 |
| C#CC/C=C\Cc1ccc([N+](=O)[O-])cc1 | 1.5 |

C14H18O2:

| isomer | enthalpy above the lowest of these (kcal/mol) |
| --- | --- |
| CC(C)[C@@H]1C[C@@H](Cc2ccccc2)C(=O)O1 | 0.0 |
| CC(C)[C@@H]1C[C@H](Cc2ccccc2)C(=O)O1 | 0.1 |

C10H17N:

| isomer | enthalpy above the lowest of these (kcal/mol) |
| --- | --- |
| NC/C=C(/C1CCC1)C1CC1 | 0.0 |
| NC/C=C(\C1CCC1)C1CC1 | 0.4 |

C8H12O2S:

| isomer | enthalpy above the lowest of these (kcal/mol) |
| --- | --- |
| C=CC/C=C/C(=O)OCSC | 0.0 |
| C=CC/C=C\C(=O)OCSC | 1.8 |